**Geometry (computed, gas phase, Å, at the energy minimum)**

37
C15H20O2
H 0.66 0.66 -2.51
H -0.06 1.32 -0.20
H 1.79 -1.06 -0.28
H 0.92 2.28 1.71
H 1.80 -3.57 -5.56
H -1.29 4.05 5.19
C -0.33 -0.80 -0.46
H -2.48 0.91 0.05
C 1.04 -1.03 -1.06
H -1.07 -0.72 -1.27
H 1.31 1.21 3.07
C 1.03 -3.52 -2.24
H -1.81 2.35 5.23
C 0.58 1.42 2.29
C 1.15 -2.16 -2.08
C 1.74 -1.76 -4.40
C 1.28 -4.00 -3.54
H 0.77 -4.20 -1.44
H 1.20 -5.06 -3.73
C -0.76 1.76 2.92
O 0.49 0.26 1.48
H -1.54 2.85 1.27
H -2.17 -0.15 1.43
H -2.52 3.48 4.06
H -1.07 0.93 3.58
H -2.80 2.10 2.25
C 1.43 -0.06 -2.25
C -1.60 3.21 4.58
H 2.01 -1.12 -5.22
C -1.81 1.95 1.83
C -1.81 0.74 0.90
C 1.49 -1.30 -3.12
H 2.38 0.46 -2.12
O -0.55 2.92 3.69
H -0.62 -1.65 0.15
C 1.62 -3.15 -4.59
C -0.40 0.45 0.39

Structure: CO[C@H]1CC[C@H](C[C@@H]2Cc3ccccc32)OC1

37
C15H20O2
H 1.89 -1.50 2.64
H 2.74 -4.19 2.64
H -5.47 2.53 -1.22
C -1.74 3.06 -0.60
H -4.13 0.62 -0.35
O 1.93 -3.56 0.84
C 2.05 -1.23 1.60
H 3.55 -1.16 -0.72
H -4.46 4.70 -1.67
O 0.80 -0.85 1.07
C 2.82 -1.96 -0.64
H -1.01 0.94 1.19
C -3.83 3.90 -1.29
C 1.47 -1.48 -1.17
C -2.32 1.83 -0.34
C -0.49 0.04 -0.69
H -1.16 -0.82 -0.61
H 3.19 -2.81 -1.22
H 0.77 -2.32 -1.19
H 1.09 -3.53 2.74
H 0.39 2.58 -0.96
H 1.37 -5.11 1.99
H 0.05 3.11 0.70
H -0.46 0.33 -1.75
H -2.04 5.11 -1.28
H 2.75 -0.37 1.58
C -2.47 4.14 -1.08
C -1.02 1.20 0.13
H 1.58 0.47 -0.29
C -3.67 1.58 -0.55
C -0.36 2.61 -0.17
H 1.57 -1.10 -2.18
H 3.69 -2.56 1.25
C 0.90 -0.40 -0.27
C 1.78 -4.11 2.13
C -4.42 2.66 -1.04
C 2.69 -2.37 0.81

Structure: CO[C@H]1CC[C@@H](C[C@H]2Cc3ccccc32)OC1

46
C13H24N4O4S
H -3.10 0.33 -3.12
H 0.32 -3.10 -2.37
C -0.96 -2.26 -3.89
C -1.73 -0.98 -4.17
C 1.56 3.19 3.02
S 1.37 5.16 1.79
O 1.52 2.33 4.03
H 0.42 -0.69 -0.29
O -0.77 0.02 -4.47
H 2.79 1.05 3.01
C -0.16 -2.15 -2.60
H 0.64 -1.41 -2.73
H -1.98 1.72 -4.41
C -1.05 -1.72 -1.44
C 2.11 1.01 3.87
H 2.10 0.68 5.97
C -2.57 -0.61 -2.95
N -1.79 -0.49 -1.73
H -1.82 -2.18 1.16
H -0.49 1.81 -5.36
H -1.11 0.26 -1.86
O 3.83 1.72 5.41
C 2.84 0.74 5.16
N 1.83 3.82 0.94
H 1.30 -0.00 1.67
C -1.13 -1.34 1.08
N 1.24 4.45 3.23
H 0.38 -2.42 -0.01
H -1.80 -2.50 -1.27
H -1.03 -1.20 3.23
H -0.09 0.90 2.29
C -1.32 1.16 -5.08
N 1.89 2.81 1.75
H -2.38 -1.12 -5.04
C 0.52 0.01 2.44
H -0.31 -2.49 -4.74
H 0.29 -2.11 2.52
H -1.75 -0.45 0.94
C -0.34 -1.23 2.38
C -0.25 -1.54 -0.15
H -1.88 0.89 -5.98
H 3.35 -0.22 5.09
H -3.33 -1.37 -2.80
O 1.14 0.05 3.72
H -1.68 -3.08 -3.80
H 3.37 2.55 5.56

Structure: CO[C@H]1CC[C@@H](CCCCO[C@H](CO)Oc2nnsn2)NC1